Calculated effects of one substituent (isolated molecules, 298.15 K, machine-learned potential, ±2 kJ/mol)

Bond dissociation enthalpy:

{"substituent": "methylsulfonyl", "molecule": "CS(=O)(=O)C(=O)CC(=O)CC#N", "product": "[CH2]C(=O)S(C)(=O)=O + N#CC[C]=O", "bond_dissociation_enthalpy_kj_per_mol": 326.9}
{"substituent": "amino", "molecule": "N#CCC(=O)CC(N)=O", "product": "N#CC[C]=O + [CH2]C(N)=O", "bond_dissociation_enthalpy_kj_per_mol": 348.0}
{"substituent": "methyl", "molecule": "CC(=O)CC(=O)CC#N", "product": "[CH2]C(C)=O + N#CC[C]=O", "bond_dissociation_enthalpy_kj_per_mol": 339.1}
{"substituent": "4-methylphenyl", "molecule": "Cc1ccc(C(=O)CC(=O)CC#N)cc1", "product": "[CH2]C(=O)c1ccc(C)cc1 + N#CC[C]=O", "bond_dissociation_enthalpy_kj_per_mol": 339.8}
{"substituent": "cyclobutyl", "molecule": "N#CCC(=O)CC(=O)C1CCC1", "product": "N#CC[C]=O + [CH2]C(=O)C1CCC1", "bond_dissociation_enthalpy_kj_per_mol": 342.5}

{"substituent": "fluoro", "molecule": "CC(=O)Nc1cnccc1F", "product": "CC(=O)Nc1cn[c]cc1F + [H]", "bond_dissociation_enthalpy_kj_per_mol": 451.7}
{"substituent": "aminomethyl", "molecule": "CC(=O)Nc1cnccc1CN", "product": "CC(=O)Nc1cn[c]cc1CN + [H]", "bond_dissociation_enthalpy_kj_per_mol": 450.5}
{"substituent": "cyano", "molecule": "CC(=O)Nc1cnccc1C#N", "product": "CC(=O)Nc1cn[c]cc1C#N + [H]", "bond_dissociation_enthalpy_kj_per_mol": 454.6}
{"substituent": "formyl", "molecule": "CC(=O)Nc1cnccc1C=O", "product": "CC(=O)Nc1cn[c]cc1C=O + [H]", "bond_dissociation_enthalpy_kj_per_mol": 454.1}
{"substituent": "acetamido", "molecule": "CC(=O)Nc1ccncc1NC(C)=O", "product": "CC(=O)Nc1c[c]ncc1NC(C)=O + [H]", "bond_dissociation_enthalpy_kj_per_mol": 454.6}

Deprotonation enthalpy:

{"substituent": "cyanomethyl", "molecule": "N#CCCC(=O)Cc1ccc(F)cc1", "product": "N#CCCC(=O)[CH-]c1ccc(F)cc1", "deprotonation_enthalpy_kj_per_mol": 1410.2}
{"substituent": "silyl", "molecule": "O=C(C[SiH3])Cc1ccc(F)cc1", "product": "O=C([CH-]c1ccc(F)cc1)C[SiH3]", "deprotonation_enthalpy_kj_per_mol": 1435.7}
{"substituent": "isopropyl", "molecule": "CC(C)CC(=O)Cc1ccc(F)cc1", "product": "CC(C)CC(=O)[CH-]c1ccc(F)cc1", "deprotonation_enthalpy_kj_per_mol": 1449.3}
{"substituent": "acetoxy", "molecule": "CC(=O)OCC(=O)Cc1ccc(F)cc1", "product": "CC(=O)OCC(=O)[CH-]c1ccc(F)cc1", "deprotonation_enthalpy_kj_per_mol": 1432.6}
{"substituent": "H", "molecule": "CC(=O)Cc1ccc(F)cc1", "product": "CC(=O)[CH-]c1ccc(F)cc1", "deprotonation_enthalpy_kj_per_mol": 1455.1}